# Effects of one substituent, computed (isolated molecules, 298.15 K, from a machine-learned potential, ±0.4 kcal/mol)

## Bond dissociation enthalpy

| substituent | molecule | product | bond dissociation enthalpy (kcal/mol) |
| --- | --- | --- | --- |
| hydroxy | N=C(C[SiH3])OCO | N=[C]OCO + [CH2][SiH3] | 93.9 |
| dihydroxyboryl | N=C(C[SiH3])OCB(O)O | N=[C]OCB(O)O + [CH2][SiH3] | 94.0 |
| chloro | N=C(C[SiH3])OCCl | N=[C]OCCl + [CH2][SiH3] | 93.1 |
| H | COC(=N)C[SiH3] | CO[C]=N + [CH2][SiH3] | 92.8 |
| cyanomethyl | N#CCCOC(=N)C[SiH3] | N#CCCO[C]=N + [CH2][SiH3] | 94.3 |
| 2-oxopropyl | CC(=O)CCOC(=N)C[SiH3] | CC(=O)CCO[C]=N + [CH2][SiH3] | 92.7 |

## Deprotonation enthalpy

| substituent | molecule | product | deprotonation enthalpy (kcal/mol) |
| --- | --- | --- | --- |
| H | COCNC(C)=O | [CH2-]C(=O)NCOC | 371.6 |
| methoxy | COCNC(=O)COC | CO[CH-]C(=O)NCOC | 372.3 |
| carbamoyl | COCNC(=O)CC(N)=O | COCNC(=O)[CH-]C(N)=O | 344.9 |
| ethynyl | C#CCC(=O)NCOC | C#C[CH-]C(=O)NCOC | 351.7 |
| aminomethyl | COCNC(=O)CCN | COCNC(=O)[CH-]CN | 368.8 |
| methylthio | COCNC(=O)CSC | COCNC(=O)[CH-]SC | 358.3 |
| bromo | COCNC(=O)CBr | COCNC(=O)[CH-]Br | 360.8 |
| acetamido | COCNC(=O)CNC(C)=O | COCNC(=O)[CH-]NC(C)=O | 359.6 |
| hydroxy | COCNC(=O)CO | COCNC(=O)[CH-]O | 370.0 |
| vinyl | C=CCC(=O)NCOC | C=C[CH-]C(=O)NCOC | 361.6 |
| isopropyl | COCNC(=O)CC(C)C | COCNC(=O)[CH-]C(C)C | 369.7 |
| cyclopropyl | COCNC(=O)CC1CC1 | COCNC(=O)[CH-]C1CC1 | 370.0 |
| trifluoromethyl | COCNC(=O)CC(F)(F)F | COCNC(=O)[CH-]C(F)(F)F | 351.4 |
| methylsulfonyl | COCNC(=O)CS(C)(=O)=O | COCNC(=O)[CH-]S(C)(=O)=O | 341.3 |
| nitro | COCNC(=O)C[N+](=O)[O-] | COCNC(=O)[CH-][N+](=O)[O-] | 328.3 |
| fluoro | COCNC(=O)CF | COCNC(=O)[CH-]F | 371.0 |
| formyl | COCNC(=O)CC=O | COCNC(=O)[CH-]C=O | 333.4 |
| methoxycarbonyl | COCNC(=O)CC(=O)OC | COCNC(=O)[CH-]C(=O)OC | 340.8 |
| hydroxymethyl | COCNC(=O)CCO | COCNC(=O)[CH-]CO | 363.9 |
| nitroamino | COCNC(=O)CN[N+](=O)[O-] | COCNC(=O)[CH-]N[N+](=O)[O-] | 349.2 |

## Proton affinity

| substituent | molecule | product | proton affinity (kcal/mol) |
| --- | --- | --- | --- |
| cyclopropyl | c1cc(C2CC2)ncn1 | c1cc(C2CC2)[nH+]cn1 | 218.6 |
| 4-methylphenyl | Cc1ccc(-c2ccncn2)cc1 | Cc1ccc(-c2ccnc[nH+]2)cc1 | 222.2 |
| isopropyl | CC(C)c1ccncn1 | CC(C)c1ccnc[nH+]1 | 218.8 |
| acetyl | CC(=O)c1ccncn1 | CC(=O)c1ccnc[nH+]1 | 212.6 |
| tert-butyl | CC(C)(C)c1ccncn1 | CC(C)(C)c1ccnc[nH+]1 | 221.1 |
| 4-methoxyphenyl | COc1ccc(-c2ccncn2)cc1 | COc1ccc(-c2ccnc[nH+]2)cc1 | 223.9 |
| carboxy | O=C(O)c1ccncn1 | O=C(O)c1ccnc[nH+]1 | 209.1 |
| mercapto | Sc1ccncn1 | Sc1ccnc[nH+]1 | 210.9 |
| methylsulfinyl | CS(=O)c1ccncn1 | CS(=O)c1ccnc[nH+]1 | 211.9 |
| 2-thienyl | c1csc(-c2ccncn2)c1 | c1csc(-c2ccnc[nH+]2)c1 | 218.5 |
| benzyl | c1ccc(Cc2ccncn2)cc1 | c1ccc(Cc2ccnc[nH+]2)cc1 | 223.0 |
| methoxymethyl | COCc1ccncn1 | COCc1ccnc[nH+]1 | 221.1 |
| oxiranyl | c1cc(C2CO2)ncn1 | c1cc(C2CO2)[nH+]cn1 | 216.4 |
| 2-hydroxyethyl | OCCc1ccncn1 | OCCc1ccnc[nH+]1 | 223.3 |
| ethynyl | C#Cc1ccncn1 | C#Cc1ccnc[nH+]1 | 213.4 |
| methylsulfonyl | CS(=O)(=O)c1ccncn1 | CS(=O)(=O)c1ccnc[nH+]1 | 205.7 |
| acetoxy | CC(=O)Oc1ccncn1 | CC(=O)Oc1ccnc[nH+]1 | 216.4 |
| amino | Nc1ccncn1 | Nc1ccnc[nH+]1 | 217.7 |
| phenoxy | c1ccc(Oc2ccncn2)cc1 | c1ccc(Oc2ccnc[nH+]2)cc1 | 218.0 |
| trifluoromethoxy | FC(F)(F)Oc1ccncn1 | FC(F)(F)Oc1ccnc[nH+]1 | 203.4 |